# Calculated proton affinities (isolated molecules, 298.15 K, ±0.5 kcal/mol)

## C#CCC(=O)OCCC

{"ion_formed": "C#CCC(=[OH+])OCCC", "atom": "O", "proton_affinity_kcal_per_mol": 203.0}
{"ion_formed": "C#CCC(=O)[OH+]CCC", "atom": "O", "proton_affinity_kcal_per_mol": 184.6}

## C#Cc1cc(CN)on1

{"ion_formed": "C#Cc1cc(C[NH3+])on1", "atom": "N", "proton_affinity_kcal_per_mol": 210.4}
{"ion_formed": "C#Cc1cc(CN)o[nH+]1", "atom": "N", "proton_affinity_kcal_per_mol": 210.4}

## C=CC1CCNC(=O)C1

{"ion_formed": "C=CC1CCNC(=[OH+])C1", "atom": "O", "proton_affinity_kcal_per_mol": 218.2}

## C=CC1CC1CN

{"ion_formed": "C=CC1CC1C[NH3+]", "atom": "N", "proton_affinity_kcal_per_mol": 224.3}

## methoxycarbonylcyclobutane, COC(=O)C1CCC1

{"ion_formed": "COC(=[OH+])C1CCC1", "atom": "O", "proton_affinity_kcal_per_mol": 201.0}

## O=C(F)Cc1ccco1

{"ion_formed": "[OH+]=C(F)Cc1ccco1", "atom": "O", "proton_affinity_kcal_per_mol": 182.5}

## FC(Cl)OC(F)(F)F

{"ion_formed": "FC(Cl)[OH+]C(F)(F)F", "atom": "O", "proton_affinity_kcal_per_mol": 150.1}

## O=CCC=CC1CO1

{"ion_formed": "O=CCC=CC1C[OH+]1", "atom": "O", "proton_affinity_kcal_per_mol": 198.4}
{"ion_formed": "[OH+]=CCC=CC1CO1", "atom": "O", "proton_affinity_kcal_per_mol": 193.9}